# Computed bond dissociation enthalpy by substituent (gas phase, 298.15 K, machine-learned potential, ±0.5 kcal/mol)

| substituent | molecule | product | bond dissociation enthalpy (kcal/mol) |
| --- | --- | --- | --- |
| methoxy | CON1CCC(C(C)C)CC1 | CON1C[CH]C(C(C)C)CC1 + [H] | 96.6 |
| fluoro | CC(C)C1CCN(F)CC1 | CC(C)C1[CH]CN(F)CC1 + [H] | 99.6 |
| bromo | CC(C)C1CCN(Br)CC1 | CC(C)C1[CH]CN(Br)CC1 + [H] | 99.7 |
| H | CC(C)C1CCNCC1 | CC(C)C1[CH]CNCC1 + [H] | 99.8 |
| hydroxymethyl | CC(C)C1CCN(CO)CC1 | CC(C)C1[CH]CN(CO)CC1 + [H] | 99.9 |
| hydroxy | CC(C)C1CCN(O)CC1 | CC(C)C1[CH]CN(O)CC1 + [H] | 100.0 |
| dimethylamino | CC(C)C1CCN(N(C)C)CC1 | CC(C)C1[CH]CN(N(C)C)CC1 + [H] | 100.1 |
| acetamido | CC(=O)NN1CCC(C(C)C)CC1 | CC(=O)NN1C[CH]C(C(C)C)CC1 + [H] | 100.1 |
| amino | CC(C)C1CCN(N)CC1 | CC(C)C1[CH]CN(N)CC1 + [H] | 100.2 |
| ethyl | CCN1CCC(C(C)C)CC1 | CCN1C[CH]C(C(C)C)CC1 + [H] | 100.2 |
| benzyl | CC(C)C1CCN(Cc2ccccc2)CC1 | CC(C)C1[CH]CN(Cc2ccccc2)CC1 + [H] | 100.2 |
| acetyl | CC(=O)N1CCC(C(C)C)CC1 | CC(=O)N1C[CH]C(C(C)C)CC1 + [H] | 100.2 |
| nitro | CC(C)C1CCN([N+](=O)[O-])CC1 | CC(C)C1[CH]CN([N+](=O)[O-])CC1 + [H] | 100.2 |
| cyclopropyl | CC(C)C1CCN(C2CC2)CC1 | CC(C)C1[CH]CN(C2CC2)CC1 + [H] | 100.2 |
| methyl | CC(C)C1CCN(C)CC1 | CC(C)C1[CH]CN(C)CC1 + [H] | 100.2 |
| tert-butyl | CC(C)C1CCN(C(C)(C)C)CC1 | CC(C)C1[CH]CN(C(C)(C)C)CC1 + [H] | 100.3 |
| carbamoyl | CC(C)C1CCN(C(N)=O)CC1 | CC(C)C1[CH]CN(C(N)=O)CC1 + [H] | 100.4 |
| carboxy | CC(C)C1CCN(C(=O)O)CC1 | CC(C)C1[CH]CN(C(=O)O)CC1 + [H] | 100.4 |
| isopropyl | CC(C)C1CCN(C(C)C)CC1 | CC(C)C1[CH]CN(C(C)C)CC1 + [H] | 100.5 |
| methylsulfonyl | CC(C)C1CCN(S(C)(=O)=O)CC1 | CC(C)C1[CH]CN(S(C)(=O)=O)CC1 + [H] | 100.6 |

| substituent | molecule | product | bond dissociation enthalpy (kcal/mol) |
| --- | --- | --- | --- |
| 2-furyl | COCN(C=O)Cc1ccco1 | COCN([CH]c1ccco1)C=O + [H] | 85.4 |
| trimethylsilyl | COCN(C=O)C[Si](C)(C)C | COCN([CH][Si](C)(C)C)C=O + [H] | 88.6 |
| cyclopropyl | COCN(C=O)CC1CC1 | COCN([CH]C1CC1)C=O + [H] | 93.2 |
| H | COCN(C)C=O | [CH2]N(C=O)COC + [H] | 94.4 |
| ethyl | CCCN(C=O)COC | CC[CH]N(C=O)COC + [H] | 94.8 |
| methylsulfonyl | COCN(C=O)CS(C)(=O)=O | COCN([CH]S(C)(=O)=O)C=O + [H] | 97.0 |

| substituent | molecule | product | bond dissociation enthalpy (kcal/mol) |
| --- | --- | --- | --- |
| hydroxymethyl | O=CN(CCO)CC1CO1 | O=C[N]CCO + [CH2]C1CO1 | 90.8 |
| methylthio | CSCN(C=O)CC1CO1 | CSC[N]C=O + [CH2]C1CO1 | 91.0 |
| H | CN(C=O)CC1CO1 | C[N]C=O + [CH2]C1CO1 | 91.6 |
| cyclopropyl | O=CN(CC1CC1)CC1CO1 | O=C[N]CC1CC1 + [CH2]C1CO1 | 92.4 |
| benzyl | O=CN(CCc1ccccc1)CC1CO1 | O=C[N]CCc1ccccc1 + [CH2]C1CO1 | 92.6 |
| trifluoromethyl | O=CN(CC1CO1)CC(F)(F)F | O=C[N]CC(F)(F)F + [CH2]C1CO1 | 92.8 |
| 4-fluorophenyl | O=CN(Cc1ccc(F)cc1)CC1CO1 | O=C[N]Cc1ccc(F)cc1 + [CH2]C1CO1 | 93.1 |
| 2-thienyl | O=CN(Cc1cccs1)CC1CO1 | O=C[N]Cc1cccs1 + [CH2]C1CO1 | 93.5 |